Geometry of OCCc1ncccc1CF, C8H10FNO (computed, isolated molecules, Å, at the energy minimum)

21
C8H10FNO
C -1.0640 1.5710 -1.8863
C -0.8467 2.0265 -0.5912
H -0.6478 1.0355 2.4577
C -0.7136 0.2681 -2.1932
H 0.0743 -1.0862 1.8597
C 0.6395 -1.1132 0.9232
H -0.3185 -2.8849 0.1735
H 1.6564 -0.7867 1.1612
C 0.6925 -2.5473 0.4199
H 1.1530 -2.1691 -1.3824
O 1.5569 -2.6993 -0.6847
H -1.0990 3.0361 -0.3039
N -0.1774 -0.5749 -1.3037
H -0.8603 -0.1263 -3.1897
C -0.2929 1.1632 0.3407
C 0.0286 -0.1431 -0.0565
C -0.0358 1.6003 1.7530
H 1.0130 1.4683 2.0214
H 1.0781 -3.1899 1.2092
F -0.3454 2.9377 1.9130
H -1.4908 2.2143 -2.6410

Rotational constants (GHz): 1.664, 0.798, 0.556